## Geometry and vibrations of C[Si](C)(C)C[C@@H](O)[C@@H](O)Cc1ccccc1, C13H22O2Si (computed, gas phase, Å, at the energy minimum)

38
C[Si](C)(C)C[C@@H](O)[C@@H](O)Cc1ccccc1
Si 0.5445 -2.1760 -2.5213
H 0.6528 -0.8533 -4.6182
C -1.0107 4.2086 3.7575
H -1.0008 0.2676 2.7790
C -1.1627 3.2415 1.5551
H 2.6312 -2.6421 -1.2965
C -0.0222 -0.7150 -1.4692
C -0.7153 0.1086 0.8522
H -1.6890 0.4542 0.4844
H 2.7137 -3.2897 -2.9435
H -1.0658 -1.8092 0.0475
H -1.6127 3.2240 0.5701
H -0.1479 -3.9770 -0.9736
H -2.3696 4.8766 2.2346
C 0.4205 2.3726 3.1342
C -0.3851 -3.7119 -2.0045
H -0.9482 -0.3153 -1.8950
H 1.2108 1.6760 3.3831
H -0.1119 -4.5567 -2.6386
C -0.0043 3.3059 4.0765
H -1.3412 4.9349 4.4861
H 1.2574 0.9019 1.1031
O -0.8643 -0.4507 2.1545
C 2.3804 -2.4450 -2.3380
C 0.1531 -1.7719 -4.3061
H 0.2986 1.7186 -0.1320
C -0.1513 2.3282 1.8624
C 0.2636 1.2815 0.8660
C -1.5890 4.1746 2.4917
H -1.4650 -3.5761 -2.0810
H 0.4537 3.3274 5.0552
H 0.7761 -1.7335 1.4570
H 0.7293 0.0760 -1.5433
H -0.9188 -1.6355 -4.4570
O 0.9317 -1.6214 0.5133
H 0.4834 -2.5705 -4.9723
H 2.9395 -1.5648 -2.6592
C -0.2645 -1.0629 -0.0141

Vibrational wavenumbers, cm⁻¹: 26, 28, 45, 57, 84, 98, 111, 140, 149, 163, 174, 176, 190, 220, 224, 253, 256, 274, 342, 354, 369, 413, 443, 480, 490, 519, 581, 616, 629, 674, 677, 692, 700, 709, 715, 730, 758, 778, 815, 847, 857, 863, 866, 872, 884, 920, 935, 990, 1007, 1012, 1018, 1050, 1061, 1082, 1107, 1113, 1167, 1174, 1199, 1208, 1215, 1234, 1265, 1284, 1285, 1292, 1305, 1319, 1334, 1359, 1368, 1397, 1422, 1436, 1457, 1458, 1463, 1464, 1469, 1474, 1480, 1486, 1491, 1532, 1631, 1653, 2990, 3003, 3020, 3024, 3026, 3028, 3057, 3073, 3104, 3106, 3107, 3108, 3113, 3116, 3128, 3168, 3173, 3187, 3197, 3209, 3790, 3801
Zero-point energy: 203.7 kcal/mol
Entropy at 298.15 K (vibrations below 60 cm^-1 counted as 60): 593.6 J/(mol K)
Rotational constants (GHz): 1.232, 0.177, 0.171